**Conformers (calculated, isolated molecules, atoms numbered as in the SMILES, hydrogens last, ±0.1 kcal/mol)**

C=C(C)[C@@H](O)/C=C\C(=O)Cl:

| conformer | shape | energy above the lowest (kcal/mol) |
| --- | --- | --- |
| 1 | C1-C2-C4-O5 -14°; C2-C4-O5-H17 -57°; C2-C4-C6-C7 99°; C6-C7-C8-O9 -12° | 0.00 |
| 2 | C1-C2-C4-O5 119°; C2-C4-O5-H17 -59°; C2-C4-C6-C7 88°; C6-C7-C8-O9 -6° | 0.30 |
| 3 | C1-C2-C4-O5 121°; C2-C4-O5-H17 -60°; C2-C4-C6-C7 86°; C6-C7-C8-O9 -1° | 0.30 |
| 4 | C1-C2-C4-O5 -6°; C2-C4-O5-H17 -165°; C2-C4-C6-C7 161°; C6-C7-C8-O9 20°; hydrogen bond O5-H···O9 2.13 Å | 0.55 |

Cc1ccc(CNc2nncnc2B(O)O)cc1F:

| conformer | shape | energy above the lowest (kcal/mol) |
| --- | --- | --- |
| 1 | C4-C5-C6-N7 -97°; C5-C6-N7-C8 76°; C6-N7-C8-N9 12°; N12-C13-B14-O15 -179°; C13-B14-O15-H29 180°; hydrogen bond N7-H···O15 2.07 Å; hydrogen bond O16-H···N12 2.24 Å | 0.00 |
| 2 | C4-C5-C6-N7 88°; C5-C6-N7-C8 79°; C6-N7-C8-N9 13°; N12-C13-B14-O15 -178°; C13-B14-O15-H29 179°; hydrogen bond N7-H···O15 2.07 Å; hydrogen bond O16-H···N12 2.24 Å | 0.05 |
| 3 | C4-C5-C6-N7 85°; C5-C6-N7-C8 78°; C6-N7-C8-N9 11°; N12-C13-B14-O15 -178°; C13-B14-O15-H29 179°; hydrogen bond N7-H···O15 2.07 Å; hydrogen bond O16-H···N12 2.24 Å | 0.05 |
| 4 | C4-C5-C6-N7 -78°; C5-C6-N7-C8 -73°; C6-N7-C8-N9 -13°; N12-C13-B14-O15 -1°; C13-B14-O15-H29 0°; hydrogen bond N7-H···O16 2.07 Å; hydrogen bond O15-H···N12 2.24 Å | 0.13 |

C=C[C@@H](C=O)OC/C=C/CC(C)=O:

| conformer | shape | energy above the lowest (kcal/mol) |
| --- | --- | --- |
| 1 | C1-C2-C3-C4 103°; C2-C3-C4-O5 -101°; C2-C3-O6-C7 170°; C3-O6-C7-C8 80°; O6-C7-C8-C9 -112° | 0.00 |
| 2 | C1-C2-C3-C4 112°; C2-C3-C4-O5 -78°; C2-C3-O6-C7 71°; C3-O6-C7-C8 176°; O6-C7-C8-C9 127° | 0.67 |
| 3 | C1-C2-C3-C4 122°; C2-C3-C4-O5 -30°; C2-C3-O6-C7 72°; C3-O6-C7-C8 -177°; O6-C7-C8-C9 -121° | 0.71 |
| 4 | C1-C2-C3-C4 -116°; C2-C3-C4-O5 -78°; C2-C3-O6-C7 116°; C3-O6-C7-C8 -66°; O6-C7-C8-C9 122° | 0.76 |
| 5 | C1-C2-C3-C4 119°; C2-C3-C4-O5 -32°; C2-C3-O6-C7 70°; C3-O6-C7-C8 178°; O6-C7-C8-C9 -2° | 1.04 |

C=C[C@@H](C=O)OC/C=C\CC(C)=O:

| conformer | shape | energy above the lowest (kcal/mol) |
| --- | --- | --- |
| 1 | C1-C2-C3-C4 -107°; C2-C3-C4-O5 123°; C2-C3-O6-C7 78°; C3-O6-C7-C8 67°; O6-C7-C8-C9 42° | 0.00 |
| 2 | C1-C2-C3-C4 101°; C2-C3-C4-O5 112°; C2-C3-O6-C7 63°; C3-O6-C7-C8 -176°; O6-C7-C8-C9 25° | 0.31 |
| 3 | C1-C2-C3-C4 115°; C2-C3-C4-O5 -120°; C2-C3-O6-C7 -179°; C3-O6-C7-C8 86°; O6-C7-C8-C9 53° | 0.75 |
| 4 | C1-C2-C3-C4 -107°; C2-C3-C4-O5 -80°; C2-C3-O6-C7 81°; C3-O6-C7-C8 -176°; O6-C7-C8-C9 139° | 1.03 |
| 5 | C1-C2-C3-C4 96°; C2-C3-C4-O5 118°; C2-C3-O6-C7 167°; C3-O6-C7-C8 172°; O6-C7-C8-C9 0° | 1.17 |